Bond strengths (calculated, gas phase, 298.15 K, from a machine-learned potential, ±0.7 kcal/mol)

COC(=O)C1CSCC(P(C)C)C1

bond	radicals formed	bond dissociation enthalpy (kcal/mol)
C-O	[CH3] + CP(C)C1CSCC(C([O])=O)C1	88.1
C-O	C[O] + CP(C)C1CSCC([C]=O)C1	100.6
C-C	CO[C]=O + CP(C)C1C[CH]CSC1	91.8
C-P	COC(=O)C1C[CH]CSC1 + C[P]C	70.9
C-P	COC(=O)C1CSCC([P]C)C1 + [CH3]	74.6
C-H	[CH2]OC(=O)C1CSCC(P(C)C)C1 + [H]	99.7
C-H	COC(=O)[C]1CSCC(P(C)C)C1 + [H]	90.2
C-H	COC(=O)C1[CH]SCC(P(C)C)C1 + [H]	93.8
C-H	COC(=O)C1CS[CH]C(P(C)C)C1 + [H]	94.1
C-H	COC(=O)C1CSC[C](P(C)C)C1 + [H]	93.8
C-H	[CH2]P(C)C1CSCC(C(=O)OC)C1 + [H]	98.3
C-H	COC(=O)C1[CH]C(P(C)C)CSC1 + [H]	100.1

COC(=O)C1Cc2ccccc2N(CSc2noc(C)c2F)CO1

bond	radicals formed	bond dissociation enthalpy (kcal/mol)
C-O	[CH3] + Cc1onc(SCN2COC(C([O])=O)Cc3ccccc32)c1F	87.2
C-O	C[O] + Cc1onc(SCN2COC([C]=O)Cc3ccccc32)c1F	98.1
C-C	CO[C]=O + Cc1onc(SCN2CO[CH]Cc3ccccc32)c1F	88.5
C-N	COC(=O)C1Cc2ccccc2[N]CO1 + [CH2]Sc1noc(C)c1F	69.5
C-S	[CH2]N1COC(C(=O)OC)Cc2ccccc21 + Cc1onc([S])c1F	66.3
C-S	COC(=O)C1Cc2ccccc2N(C[S])CO1 + Cc1on[c]c1F	94.9
C-C	COC(=O)C1Cc2ccccc2N(CSc2no[c]c2F)CO1 + [CH3]	114.9
C-F	COC(=O)C1Cc2ccccc2N(CSc2[c]c(C)on2)CO1 + [F]	126.8
C-H	[CH2]OC(=O)C1Cc2ccccc2N(CSc2noc(C)c2F)CO1 + [H]	99.4
C-H	COC(=O)[C]1Cc2ccccc2N(CSc2noc(C)c2F)CO1 + [H]	88.1
C-H	COC(=O)C1[CH]c2ccccc2N(CSc2noc(C)c2F)CO1 + [H]	90.7
C-H	COC(=O)C1Cc2[c]cccc2N(CSc2noc(C)c2F)CO1 + [H]	113.0
C-H	COC(=O)C1Cc2c[c]ccc2N(CSc2noc(C)c2F)CO1 + [H]	112.8
C-H	COC(=O)C1Cc2cc[c]cc2N(CSc2noc(C)c2F)CO1 + [H]	112.8
C-H	COC(=O)C1Cc2ccc[c]c2N(CSc2noc(C)c2F)CO1 + [H]	113.6
C-H	COC(=O)C1Cc2ccccc2N([CH]Sc2noc(C)c2F)CO1 + [H]	89.2
C-H	[CH2]c1onc(SCN2COC(C(=O)OC)Cc3ccccc32)c1F + [H]	89.7
C-H	COC(=O)C1Cc2ccccc2N(CSc2noc(C)c2F)[CH]O1 + [H]	93.1